**Conformers of N=C(Cc1ccncc1)OCCCO, calculated (gas phase, atoms numbered as in the SMILES, hydrogens last, from a machine-learned potential, ±0.004 eV)**

conformer	shape	energy above the lowest (eV)
1	N1-C2-C3-C4 0°; C2-C3-C4-C5 -89°; N1-C2-O10-C11 1°; C2-O10-C11-C12 178°; O10-C11-C12-C13 -58°	0.000
2	N1-C2-C3-C4 -122°; C2-C3-C4-C5 73°; N1-C2-O10-C11 1°; C2-O10-C11-C12 177°; O10-C11-C12-C13 -62°	0.008
3	N1-C2-C3-C4 0°; C2-C3-C4-C5 -93°; N1-C2-O10-C11 -1°; C2-O10-C11-C12 180°; O10-C11-C12-C13 64°	0.032
4	N1-C2-C3-C4 1°; C2-C3-C4-C5 -88°; N1-C2-O10-C11 0°; C2-O10-C11-C12 -81°; O10-C11-C12-C13 179°	0.047
5	N1-C2-C3-C4 -113°; C2-C3-C4-C5 64°; N1-C2-O10-C11 16°; C2-O10-C11-C12 160°; O10-C11-C12-C13 -55°	0.062